Computed reaction enthalpies from bond strengths (gas phase, 298.15 K, bond dissociation enthalpies in kJ/mol, machine-learned potential, ±2 kJ/mol)

c1cc2nnc3c(c2cn1)CCC3 + Cl -> ClC1CCc2c1nnc1ccncc21 + [H][H]: ΔH 63 kJ/mol
  broken: C-H in c1cc2nnc3c(c2cn1)CCC3 368, Cl-H in Cl 431
  formed: C-Cl in ClC1CCc2c1nnc1ccncc21 301, H-H in [H][H] 435